Computed conformers (isolated molecules, atoms numbered as in the SMILES, hydrogens last, ±0.4 kJ/mol):

**O=S(=O)(NC1CCCCC1)[C@@]12CCCC[C@H]1CNO2**

conformer	shape	energy above the lowest (kJ/mol)
1	O1-S2-N4-C5 -151°; S2-N4-C5-C6 -146°; O1-S2-C11-C12 -52°; N4 on C5 equatorial; S2 on C11 axial; O19 on C11 equatorial; C17 on C16 equatorial; hydrogen bond N18-H···O3 2.25 Å	0.0
2	O1-S2-N4-C5 9°; S2-N4-C5-C6 -87°; O1-S2-C11-C12 -57°; N4 on C5 equatorial; S2 on C11 axial; O19 on C11 equatorial; C17 on C16 equatorial; hydrogen bond N18-H···O3 2.26 Å	2.6
3	O1-S2-N4-C5 172°; S2-N4-C5-C6 144°; O1-S2-C11-C12 -129°; N4 on C5 axial; S2 on C11 axial; O19 on C11 equatorial; C17 on C16 equatorial	8.7
4	O1-S2-N4-C5 -21°; S2-N4-C5-C6 92°; O1-S2-C11-C12 -171°; N4 on C5 axial; S2 on C11 axial; O19 on C11 equatorial; C17 on C16 equatorial	11.8
5	O1-S2-N4-C5 4°; S2-N4-C5-C6 -76°; O1-S2-C11-C12 173°; N4 on C5 equatorial; S2 on C11 axial; O19 on C11 equatorial; C17 on C16 equatorial; hydrogen bond N18-H···O1 2.25 Å	19.3

**C=C(C)C1=C[C@@H](CN)C1**

conformer	shape	energy above the lowest (kJ/mol)
1	C1-C2-C4-C5 179°; C5-C6-C7-N8 170°; C6-C7-N8-H19 -57°	0.0
2	C1-C2-C4-C5 179°; C5-C6-C7-N8 -70°; C6-C7-N8-H19 -58°	0.7
3	C1-C2-C4-C5 179°; C5-C6-C7-N8 48°; C6-C7-N8-H19 -54°	1.3
4	C1-C2-C4-C5 180°; C5-C6-C7-N8 170°; C6-C7-N8-H19 66°	1.3
5	C1-C2-C4-C5 179°; C5-C6-C7-N8 53°; C6-C7-N8-H19 -60°	1.5

**CC(=O)[C@@H]1CCC[C@](F)(SC#N)C1**

conformer	shape	energy above the lowest (kJ/mol)
1	C1-C2-C4-C5 -83°; C7-C8-S10-C11 50°; C2 on C4 equatorial; F9 on C8 axial; S10 on C8 equatorial	0.0
2	C1-C2-C4-C5 -151°; C7-C8-S10-C11 -174°; C2 on C4 equatorial; F9 on C8 axial; S10 on C8 equatorial	1.4
3	C1-C2-C4-C5 -89°; C7-C8-S10-C11 -175°; C2 on C4 equatorial; F9 on C8 axial; S10 on C8 equatorial	1.5
4	C1-C2-C4-C5 -74°; C7-C8-S10-C11 -62°; C2 on C4 equatorial; F9 on C8 axial; S10 on C8 equatorial	4.9
5	C1-C2-C4-C5 -153°; C7-C8-S10-C11 -64°; C2 on C4 equatorial; F9 on C8 axial; S10 on C8 equatorial	6.3

**CCCOC(=O)/C=C/SC**

conformer	shape	energy above the lowest (kJ/mol)
1	C1-C2-C3-O4 61°; C2-C3-O4-C5 84°; C3-O4-C5-O6 1°; O4-C5-C7-C8 -179°; C7-C8-S9-C10 0°	0.0
2	C1-C2-C3-O4 64°; C2-C3-O4-C5 -178°; C3-O4-C5-O6 0°; O4-C5-C7-C8 179°; C7-C8-S9-C10 180°	7.1
3	C1-C2-C3-O4 -180°; C2-C3-O4-C5 180°; C3-O4-C5-O6 0°; O4-C5-C7-C8 180°; C7-C8-S9-C10 180°	7.7
4	C1-C2-C3-O4 58°; C2-C3-O4-C5 84°; C3-O4-C5-O6 1°; O4-C5-C7-C8 -179°; C7-C8-S9-C10 -180°	7.7

**CCCOC(=O)/C=C\SC**

conformer	shape	energy above the lowest (kJ/mol)
1	C1-C2-C3-O4 64°; C2-C3-O4-C5 -178°; C3-O4-C5-O6 0°; O4-C5-C7-C8 -180°; C7-C8-S9-C10 180°	0.0
2	C1-C2-C3-O4 177°; C2-C3-O4-C5 82°; C3-O4-C5-O6 1°; O4-C5-C7-C8 -180°; C7-C8-S9-C10 180°	0.1
3	C1-C2-C3-O4 59°; C2-C3-O4-C5 82°; C3-O4-C5-O6 1°; O4-C5-C7-C8 180°; C7-C8-S9-C10 180°	0.3
4	C1-C2-C3-O4 -179°; C2-C3-O4-C5 -180°; C3-O4-C5-O6 1°; O4-C5-C7-C8 2°; C7-C8-S9-C10 179°	5.4

**c1ccc(CN[C@@H]2CCCCOCC2)nc1**

conformer	shape	energy above the lowest (kJ/mol)
1	C3-C4-C5-N6 -136°; C4-C5-N6-C7 62°; C5-N6-C7-C8 -159°	0.0
2	C3-C4-C5-N6 133°; C4-C5-N6-C7 -63°; C5-N6-C7-C8 -83°	2.4
3	C3-C4-C5-N6 -82°; C4-C5-N6-C7 -169°; C5-N6-C7-C8 -61°	3.1
4	C3-C4-C5-N6 81°; C4-C5-N6-C7 54°; C5-N6-C7-C8 -166°	3.5
5	C3-C4-C5-N6 74°; C4-C5-N6-C7 178°; C5-N6-C7-C8 -159°	5.3